**Calculated electron affinities of radicals (isolated molecules, 298.15 K, ±0.5 kcal/mol)**

radical: anion; electron affinity (kcal/mol)
CN(C)CCCC[NH]: CN(C)CCCC[NH-]; 16.9
COC(=O)CCCC[NH]: COC(=O)CCCC[NH-]; 21.5
CN(C)CCCO[O]: CN(C)CCCO[O-]; 30.0
COC(=O)[CH]CCCN: COC(=O)[CH-]CCCN; 41.2
CN(C)CCCC[O]: CN(C)CCCC[O-]; 43.4
COC(=O)[CH]CCCO: COC(=O)[CH-]CCCO; 43.7
COC(=O)CCCC[O]: COC(=O)CCCC[O-]; 47.8